## Calculated proton affinities (gas phase, 298.15 K, ±0.02 eV)

### CSc1cnc(OC(C)=O)cn1

{"ion_formed": "CSc1c[nH+]c(OC(C)=O)cn1", "atom": "N", "proton_affinity_ev": 9.414}
{"ion_formed": "CSc1cnc(OC(C)=O)c[nH+]1", "atom": "N", "proton_affinity_ev": 9.297}
{"ion_formed": "CSc1cnc(OC(C)=[OH+])cn1", "atom": "O", "proton_affinity_ev": 9.063}
{"ion_formed": "C[SH+]c1cnc(OC(C)=O)cn1", "atom": "S", "proton_affinity_ev": 8.465}

### O=C(Cc1ccc(C(F)(F)F)cc1)OO[N+](=O)[O-]

{"ion_formed": "O=[N+]([O-])OOC(=[OH+])Cc1ccc(C(F)(F)F)cc1", "atom": "O", "proton_affinity_ev": 7.954}

### C=CC1CC(SC)CCC1=O

{"ion_formed": "C=CC1CC(SC)CCC1=[OH+]", "atom": "O", "proton_affinity_ev": 8.789}
{"ion_formed": "C=CC1CC([SH+]C)CCC1=O", "atom": "S", "proton_affinity_ev": 8.662}

### CN(C)C(=O)C(=O)c1ccc(C(F)(F)F)cc1

{"ion_formed": "CN(C)C(=[OH+])C(=O)c1ccc(C(F)(F)F)cc1", "atom": "O", "proton_affinity_ev": 9.092}
{"ion_formed": "CN(C)C(=O)C(=[OH+])c1ccc(C(F)(F)F)cc1", "atom": "O", "proton_affinity_ev": 8.597}

### NC(=O)CC(O)Cc1ccccc1

{"ion_formed": "NC(=[OH+])CC(O)Cc1ccccc1", "atom": "O", "proton_affinity_ev": 9.573}

### C=CC1CN(SC)CCO1

{"ion_formed": "C=CC1C[NH+](SC)CCO1", "atom": "N", "proton_affinity_ev": 9.442}
{"ion_formed": "C=CC1CN([SH+]C)CCO1", "atom": "S", "proton_affinity_ev": 8.756}
{"ion_formed": "C=CC1CN(SC)CC[OH+]1", "atom": "O", "proton_affinity_ev": 8.600}

### CC(=O)OC(C)(N)O

{"ion_formed": "CC(=O)OC(C)([NH3+])O", "atom": "N", "proton_affinity_ev": 9.291}

### CCC(F)OC(=O)n1nnnc1C

{"ion_formed": "CCC(F)OC(=O)n1nn[nH+]c1C", "atom": "N", "proton_affinity_ev": 9.054}
{"ion_formed": "CCC(F)OC(=O)n1n[nH+]nc1C", "atom": "N", "proton_affinity_ev": 8.923}
{"ion_formed": "CCC(F)OC(=O)n1[nH+]nnc1C", "atom": "N", "proton_affinity_ev": 8.436}
{"ion_formed": "CCC(F)OC(=[OH+])n1nnnc1C", "atom": "O", "proton_affinity_ev": 8.028}
{"ion_formed": "CCC(F)[OH+]C(=O)n1nnnc1C", "atom": "O", "proton_affinity_ev": 7.324}

### N#CC#CC1(Cl)CCCC1(N)C(F)F

{"ion_formed": "N#CC#CC1(Cl)CCCC1([NH3+])C(F)F", "atom": "N", "proton_affinity_ev": 8.935}
{"ion_formed": "[NH+]#CC#CC1(Cl)CCCC1(N)C(F)F", "atom": "N", "proton_affinity_ev": 8.194}

### CC(C)(C)C1CNC(=O)C1

{"ion_formed": "CC(C)(C)C1CNC(=[OH+])C1", "atom": "O", "proton_affinity_ev": 9.384}